**Conformers, calculated (isolated molecules, atoms numbered as in the SMILES, hydrogens last, ±0.4 kJ/mol)**

O=C(c1cncs1)[C@@H](/C=N\O)[N+](=O)[O-]:

conformer,shape,relative energy (kJ/mol)
1,O1-C2-C3-C4 -180°; O1-C2-C8-C9 -99°; C2-C8-C9-N10 -119°; C9-N10-O11-H19 -177°; C2-C8-N12-O13 -101°,0.0
2,O1-C2-C3-C4 177°; O1-C2-C8-C9 -9°; C2-C8-C9-N10 -83°; C9-N10-O11-H19 180°; C2-C8-N12-O13 -65°,3.7
3,O1-C2-C3-C4 174°; O1-C2-C8-C9 135°; C2-C8-C9-N10 -61°; C9-N10-O11-H19 179°; C2-C8-N12-O13 84°,7.7

O=C(c1cncs1)[C@@H]1N[C@@H]2CCCS[C@@H]2CO1:

conformer,shape,relative energy (kJ/mol)
1,O1-C2-C3-C4 -8°; O1-C2-C8-N9 6°; C2 on C8 equatorial; C11 on C10 equatorial; S14 on C15 axial; N9 on C10 axial; C16 on C15 equatorial,0.0
2,O1-C2-C3-C4 -175°; O1-C2-C8-N9 113°; C2 on C8 equatorial; C11 on C10 equatorial; S14 on C15 axial; N9 on C10 axial; C16 on C15 equatorial,4.8
3,O1-C2-C3-C4 13°; O1-C2-C8-N9 126°; C2 on C8 equatorial; C11 on C10 equatorial; S14 on C15 axial; N9 on C10 axial; C16 on C15 equatorial,6.0
4,O1-C2-C3-C4 172°; O1-C2-C8-N9 -107°; C2 on C8 equatorial; C11 on C10 equatorial; S14 on C15 axial; N9 on C10 axial; C16 on C15 equatorial,6.1
5,O1-C2-C3-C4 -177°; O1-C2-C8-N9 -34°; C2 on C8 equatorial; C11 on C10 equatorial; S14 on C15 axial; N9 on C10 axial; C16 on C15 equatorial,10.6

O=C(c1cncs1)[C@@H]1N[C@H]2CCCS[C@H]2CO1:

conformer,shape,relative energy (kJ/mol)
1,O1-C2-C3-C4 175°; O1-C2-C8-N9 14°; C2 on C8 equatorial; C11 on C10 axial; S14 on C15 equatorial; N9 on C10 equatorial; C16 on C15 axial,0.0
2,O1-C2-C3-C4 -11°; O1-C2-C8-N9 8°; C2 on C8 equatorial; C11 on C10 axial; S14 on C15 equatorial; N9 on C10 equatorial; C16 on C15 axial,3.4
3,O1-C2-C3-C4 -174°; O1-C2-C8-N9 107°; C2 on C8 equatorial; C11 on C10 axial; S14 on C15 equatorial; N9 on C10 equatorial; C16 on C15 axial,9.1
4,O1-C2-C3-C4 13°; O1-C2-C8-N9 122°; C2 on C8 equatorial; C11 on C10 axial; S14 on C15 equatorial; N9 on C10 equatorial; C16 on C15 axial,11.0
5,O1-C2-C3-C4 173°; O1-C2-C8-N9 -103°; C2 on C8 equatorial; C11 on C10 axial; S14 on C15 equatorial; N9 on C10 equatorial; C16 on C15 axial,12.6

O=C(c1cnn(CCCC2CCCC2)c1)[C@@H]1CCNC1:

conformer,shape,relative energy (kJ/mol)
1,O1-C2-C3-C4 5°; N5-N6-C7-C8 71°; N6-C7-C8-C9 55°; C7-C8-C9-C10 61°; C8-C9-C10-C11 62°,0.0
2,O1-C2-C3-C4 -179°; N5-N6-C7-C8 66°; N6-C7-C8-C9 62°; C7-C8-C9-C10 179°; C8-C9-C10-C11 64°,1.6
3,O1-C2-C3-C4 179°; N5-N6-C7-C8 -79°; N6-C7-C8-C9 176°; C7-C8-C9-C10 175°; C8-C9-C10-C11 179°,3.4
4,O1-C2-C3-C4 -177°; N5-N6-C7-C8 71°; N6-C7-C8-C9 61°; C7-C8-C9-C10 177°; C8-C9-C10-C11 -179°,5.8
5,O1-C2-C3-C4 -178°; N5-N6-C7-C8 -69°; N6-C7-C8-C9 178°; C7-C8-C9-C10 180°; C8-C9-C10-C11 62°,8.3

O=C(c1cnn[nH]1)[C@@H]1CN[C@@H]2CCC[C@H]21:

conformer,shape,relative energy (kJ/mol)
1,O1-C2-C3-C4 0°; O1-C2-C8-C9 -131°; hydrogen bond N7-H···N10 1.97 Å,0.0
2,O1-C2-C3-C4 178°; O1-C2-C8-C9 23°,5.8
3,O1-C2-C3-C4 179°; O1-C2-C8-C9 -130°,5.8
4,O1-C2-C3-C4 -179°; O1-C2-C8-C9 97°,7.9
5,O1-C2-C3-C4 -174°; O1-C2-C8-C9 -74°,19.1

O=C(c1cnn[nH]1)[C@@H]1CN[C@H]2CCC[C@@H]21:

conformer,shape,relative energy (kJ/mol)
1,O1-C2-C3-C4 -179°; O1-C2-C8-C9 23°,0.0
2,O1-C2-C3-C4 180°; O1-C2-C8-C9 81°,9.2
3,O1-C2-C3-C4 -179°; O1-C2-C8-C9 -154°,12.0
4,O1-C2-C3-C4 -2°; O1-C2-C8-C9 18°,13.3